Computed bond lengths and angles (isolated molecules, atoms numbered as in the SMILES, hydrogens last):

C[Si](C)(C)C/C(=N\O)S(C)(=O)=O

bond: length (Å)
C1-Si2: 1.863
Si2-C3: 1.861
Si2-C4: 1.866
Si2-C5: 1.915
C5-C6: 1.479
C6=N7: 1.276
N7-O8: 1.401
C6-S9: 1.778
S9-C10: 1.760
S9=O11: 1.432
S9=O12: 1.436
C1-H13: 1.091
C1-H14: 1.091
C1-H15: 1.091
C3-H16: 1.091
C3-H17: 1.090
C3-H18: 1.091
C4-H19: 1.091
C4-H20: 1.091
C4-H21: 1.091
C5-H22: 1.091
C5-H23: 1.090
O8-H24: 0.960
C10-H25: 1.085
C10-H26: 1.088
C10-H27: 1.085

angle: value (degrees)
C1-Si2-C3: 110.9
C1-Si2-C4: 110.5
C1-Si2-C5: 109.5
C3-Si2-C4: 110.6
C3-Si2-C5: 108.7
C4-Si2-C5: 106.4
Si2-C5-C6: 113.6
C5-C6-N7: 129.0
C5-C6-S9: 116.2
N7-C6-S9: 114.8
C6-N7-O8: 110.8
C6-S9-C10: 105.4
C6-S9-O11: 107.4
C6-S9-O12: 106.1

OC(F)(F)c1nnsn1

bond: length (Å)
O1-C2: 1.348
C2-F3: 1.350
C2-F4: 1.344
C2-C5: 1.513
C5:N6: 1.362
N6:N7: 1.293
N7:S8: 1.657
S8:N9: 1.617
N9:C5: 1.314
O1-H10: 0.963

angle: value (degrees)
O1-C2-F3: 110.2
O1-C2-F4: 109.5
O1-C2-C5: 113.0
F3-C2-F4: 106.0
F3-C2-C5: 108.6
F4-C2-C5: 109.3
C2-C5-N6: 121.4
C2-C5-N9: 120.6
N6-C5-N9: 118.0
C5-N6-N7: 110.8
N6-N7-S8: 109.4
N7-S8-N9: 96.2
S8-N9-C5: 105.7